# Conformers of Nc1ccc([C@H]2CC[C@H]2O)cc1, calculated (isolated molecules, atoms numbered as in the SMILES, hydrogens last, machine-learned potential, ±0.4 kJ/mol)

| conformer | shape | relative energy (kJ/mol) |
| --- | --- | --- |
| 1 | H13-N1-C2-C3 -27°; C4-C5-C6-C7 176°; C8-C9-O10-H23 66° | 0.00 |
| 2 | H13-N1-C2-C3 -157°; C4-C5-C6-C7 146°; C8-C9-O10-H23 155° | 2.61 |
| 3 | H13-N1-C2-C3 -27°; C4-C5-C6-C7 -168°; C8-C9-O10-H23 148° | 4.72 |
| 4 | H13-N1-C2-C3 28°; C4-C5-C6-C7 138°; C8-C9-O10-H23 -70° | 12.21 |